# Calculated enthalpies of isomers (gas phase, 298.15 K, ±0.01 eV)

## C6H8N2O2

isomer: relative enthalpy (eV)
N#CC[C@@H]1CC[C@H]1[N+](=O)[O-]: 0.000
N#CC[C@@H]1CC[C@@H]1[N+](=O)[O-]: 0.089

## C12H10N2O4

N#CC[C@@H]1COC(=O)[C@H]1c1ccc([N+](=O)[O-])cc1: 0.000
N#CC[C@@H]1COC(=O)[C@@H]1c1ccc([N+](=O)[O-])cc1: 0.054